## Conformers (computed, isolated molecules, atoms numbered as in the SMILES, hydrogens last, machine-learned potential, ±0.1 kcal/mol)

### OCC/C=C(\O)CBr

| conformer | shape | energy above the lowest (kcal/mol) |
| --- | --- | --- |
| 1 | H9-O1-C2-C3 -157°; O1-C2-C3-C4 72°; C2-C3-C4-C5 -75°; C4-C5-O6-H15 26°; C4-C5-C7-Br8 -109°; hydrogen bond O6-H···O1 1.81 Å | 0.00 |
| 2 | H9-O1-C2-C3 165°; O1-C2-C3-C4 -72°; C2-C3-C4-C5 75°; C4-C5-O6-H15 -23°; C4-C5-C7-Br8 -108°; hydrogen bond O6-H···O1 1.82 Å | 0.82 |
| 3 | H9-O1-C2-C3 -60°; O1-C2-C3-C4 -70°; C2-C3-C4-C5 25°; C4-C5-O6-H15 11°; C4-C5-C7-Br8 -108°; hydrogen bond O6-H···O1 1.72 Å | 1.38 |
| 4 | H9-O1-C2-C3 177°; O1-C2-C3-C4 -62°; C2-C3-C4-C5 -128°; C4-C5-O6-H15 155°; C4-C5-C7-Br8 -126° | 2.98 |
| 5 | H9-O1-C2-C3 178°; O1-C2-C3-C4 -62°; C2-C3-C4-C5 -113°; C4-C5-O6-H15 -153°; C4-C5-C7-Br8 126° | 3.06 |

### N[C@H](CO)C(=O)OCCc1ccccc1

| conformer | shape | energy above the lowest (kcal/mol) |
| --- | --- | --- |
| 1 | H16-N1-C2-C3 88°; N1-C2-C3-O4 55°; C2-C3-O4-H21 -44°; N1-C2-C5-O6 12°; C2-C5-O7-C8 -178°; hydrogen bond O4-H···N1 2.20 Å | 0.00 |
| 2 | H16-N1-C2-C3 86°; N1-C2-C3-O4 55°; C2-C3-O4-H21 -43°; N1-C2-C5-O6 14°; C2-C5-O7-C8 -179°; hydrogen bond O4-H···N1 2.21 Å | 0.32 |
| 3 | H16-N1-C2-C3 146°; N1-C2-C3-O4 -56°; C2-C3-O4-H21 46°; N1-C2-C5-O6 -11°; C2-C5-O7-C8 177°; hydrogen bond O4-H···N1 2.25 Å | 0.57 |
| 4 | H16-N1-C2-C3 143°; N1-C2-C3-O4 -56°; C2-C3-O4-H21 46°; N1-C2-C5-O6 -10°; C2-C5-O7-C8 -179°; hydrogen bond O4-H···N1 2.25 Å | 0.65 |
| 5 | H16-N1-C2-C3 56°; N1-C2-C3-O4 -66°; C2-C3-O4-H21 175°; N1-C2-C5-O6 -3°; C2-C5-O7-C8 -179° | 1.90 |

### O=S(=O)(N[C@H]1C[C@H]2SCCCN[C@@H]21)c1nnsn1

| conformer | shape | energy above the lowest (kcal/mol) |
| --- | --- | --- |
| 1 | O1-S2-N4-C5 178°; S2-N4-C5-C6 166°; O1-S2-C14-N15 -68° | 0.00 |
| 2 | O1-S2-N4-C5 179°; S2-N4-C5-C6 173°; O1-S2-C14-N15 114° | 2.73 |
| 3 | O1-S2-N4-C5 176°; S2-N4-C5-C6 151°; O1-S2-C14-N15 -65° | 2.78 |
| 4 | O1-S2-N4-C5 180°; S2-N4-C5-C6 -86°; O1-S2-C14-N15 -128° | 2.84 |
| 5 | O1-S2-N4-C5 58°; S2-N4-C5-C6 -130°; O1-S2-C14-N15 -144° | 3.18 |